Bonds broken and formed, computed (gas phase, 298.15 K, bond dissociation enthalpies in kJ/mol, ±2 kJ/mol):

CSc1ccc(CN)nc1 + hydrogen peroxide (OO) → CSc1ccc(CO)nc1 + hydroxylamine (NO); broken C-N in CSc1ccc(CN)nc1 307.0, O-O in hydrogen peroxide (OO) 209.5; formed C-O in CSc1ccc(CO)nc1 349.6, N-O in hydroxylamine (NO) 265.9; ΔH 516.5 - 615.5 = -99.0 kJ/mol